Bond dissociation enthalpies, computed (gas phase, 298.15 K, from a machine-learned potential, ±0.5 kcal/mol)

NC(CB(O)O)[N+](=O)[O-]:

bond,radicals formed,bond dissociation enthalpy (kcal/mol)
C-N,N[CH]CB(O)O + O=[N+][O-],60.6
C-C,N[CH][N+](=O)[O-] + [CH2]B(O)O,76.1
C-H,N[C](CB(O)O)[N+](=O)[O-] + hydrogen atom ([H]),79.9
C-N,amino radical ([NH2]) + O=[N+]([O-])[CH]CB(O)O,86.5
C-H,NC([CH]B(O)O)[N+](=O)[O-] + hydrogen atom ([H]),98.7
N-H,[NH]C(CB(O)O)[N+](=O)[O-] + hydrogen atom ([H]),104.0
C-B,[CH2]C(N)[N+](=O)[O-] + O[B]O,108.3
O-H,NC(CB([O])O)[N+](=O)[O-] + hydrogen atom ([H]),117.9
B-O,NC(C[B]O)[N+](=O)[O-] + hydroxyl radical ([OH]),151.5

O=Cc1ccsc1:

bond,radicals formed,bond dissociation enthalpy (kcal/mol)
C-H,O=[C]c1ccsc1 + hydrogen atom ([H]),90.8
C-C,formyl radical ([CH]=O) + [c]1ccsc1,101.9
C-H,O=Cc1[c]csc1 + hydrogen atom ([H]),116.8
C-H,O=Cc1c[c]sc1 + hydrogen atom ([H]),117.8
C-H,O=Cc1[c]scc1 + hydrogen atom ([H]),118.4

NCC(=O)NC[N+](=O)[O-]:

bond,radicals formed,bond dissociation enthalpy (kcal/mol)
C-N,[CH2]NC(=O)CN + O=[N+][O-],55.6
C-H,N[CH]C(=O)NC[N+](=O)[O-] + hydrogen atom ([H]),82.3
C-N,amino radical ([NH2]) + [CH2]C(=O)NC[N+](=O)[O-],84.8
C-C,[CH2]N + O=[C]NC[N+](=O)[O-],86.0
C-H,NCC(=O)N[CH][N+](=O)[O-] + hydrogen atom ([H]),88.3
C-N,NC[C]=O + [NH]C[N+](=O)[O-],97.7
C-N,[NH]C(=O)CN + [CH2][N+](=O)[O-],99.1
N-H,[NH]CC(=O)NC[N+](=O)[O-] + hydrogen atom ([H]),100.5
N-H,NCC(=O)[N]C[N+](=O)[O-] + hydrogen atom ([H]),112.4

CC#Cc1cc[nH]n1:

bond,radicals formed,bond dissociation enthalpy (kcal/mol)
C-H,[CH2]C#Cc1cc[nH]n1 + hydrogen atom ([H]),88.9
N-H,CC#CC1=N[N]C=C1 + hydrogen atom ([H]),102.5
C-H,CC#Cc1c[c][nH]n1 + hydrogen atom ([H]),119.4
C-H,CC#Cc1[c]c[nH]n1 + hydrogen atom ([H]),121.3
C-C,methyl radical ([CH3]) + [C]#Cc1cc[nH]n1,123.7
C-C,[C]#CC + [c]1cc[nH]n1,143.4